## Computed conformers of C=COCC(=C)O (isolated molecules, atoms numbered as in the SMILES, hydrogens last, ±0.4 kJ/mol)

conformer	shape	ΔE (kJ/mol)
1	C1-C2-O3-C4 -2°; C2-O3-C4-C5 -176°; O3-C4-C5-C6 -140°; C4-C5-O7-H15 -23°	0.0
2	C1-C2-O3-C4 3°; C2-O3-C4-C5 -77°; O3-C4-C5-C6 146°; C4-C5-O7-H15 16°	1.2
3	C1-C2-O3-C4 5°; C2-O3-C4-C5 -82°; O3-C4-C5-C6 -8°; C4-C5-O7-H15 176°	5.1
4	C1-C2-O3-C4 -168°; C2-O3-C4-C5 73°; O3-C4-C5-C6 -139°; C4-C5-O7-H15 -18°	5.7
5	C1-C2-O3-C4 1°; C2-O3-C4-C5 178°; O3-C4-C5-C6 115°; C4-C5-O7-H15 178°	6.0